Computed vibrations (isolated molecules, harmonic):

**CC(C)(CO)c1ccc(/N=N/c2ccncc2)cn1, C14H16N4O**

Frequencies (harmonic, cm-1): 16, 33, 46, 60, 78, 124, 155, 170, 195, 214, 251, 252, 259, 286, 292, 338, 356, 386, 389, 407, 457, 512, 529, 534, 563, 583, 606, 624, 654, 673, 738, 748, 791, 848, 849, 868, 875, 884, 922, 941, 958, 960, 986, 993, 1006, 1008, 1010, 1039, 1042, 1074, 1094, 1103, 1133, 1146, 1193, 1201, 1218, 1232, 1248, 1257, 1276, 1291, 1314, 1339, 1354, 1392, 1400, 1413, 1420, 1440, 1446, 1488, 1493, 1502, 1504, 1510, 1516, 1526, 1532, 1606, 1623, 1634, 1645, 3018, 3033, 3037, 3084, 3108, 3111, 3118, 3134, 3179, 3181, 3184, 3199, 3212, 3220, 3228, 3759
Zero-point energy: 746.9 kJ/mol
Entropy at 298.15 K (vibrations below 60 cm^-1 counted as 60): 554.7 J/(mol K)
Rotational constants (GHz): 1.390, 0.128, 0.121

**C[S@@](=O)[C@@H](O)/C=C\CN, C5H11NO2S**

Frequencies (harmonic, cm-1): 36, 58, 83, 145, 194, 212, 253, 263, 277, 330, 359, 432, 462, 512, 595, 649, 656, 705, 800, 845, 914, 947, 964, 993, 1010, 1072, 1082, 1132, 1144, 1178, 1226, 1256, 1315, 1326, 1337, 1384, 1426, 1460, 1464, 1471, 1510, 1661, 1708, 3005, 3025, 3052, 3059, 3162, 3164, 3165, 3184, 3507, 3596, 3618
Zero-point energy: 432.9 kJ/mol
Entropy at 298.15 K (vibrations below 60 cm^-1 counted as 60): 431.2 J/(mol K)
Rotational constants (GHz): 2.498, 0.710, 0.689

**C[S@@](=O)[C@H](O)/C=C/CN, C5H11NO2S**

Frequencies (harmonic, cm-1): 58, 62, 85, 179, 207, 210, 227, 263, 272, 297, 304, 374, 491, 567, 598, 654, 702, 731, 810, 862, 909, 953, 964, 996, 1003, 1022, 1075, 1128, 1163, 1172, 1180, 1280, 1321, 1329, 1340, 1344, 1432, 1454, 1458, 1472, 1504, 1658, 1727, 2981, 3045, 3050, 3062, 3151, 3163, 3171, 3176, 3506, 3540, 3596
Zero-point energy: 432.3 kJ/mol
Entropy at 298.15 K (vibrations below 60 cm^-1 counted as 60): 431.1 J/(mol K)
Rotational constants (GHz): 2.942, 0.662, 0.628

**Cc1ccc(/C=C/[C@@H]2C[C@@H]2CC(=O)O)cc1, C14H16O2**

Frequencies (harmonic, cm-1): 5, 17, 21, 32, 52, 76, 88, 146, 176, 237, 272, 291, 334, 340, 374, 408, 415, 477, 505, 520, 538, 569, 642, 652, 669, 721, 769, 794, 821, 837, 844, 854, 860, 893, 899, 956, 962, 982, 985, 1007, 1015, 1022, 1038, 1064, 1064, 1128, 1131, 1134, 1178, 1183, 1202, 1226, 1241, 1246, 1258, 1288, 1303, 1323, 1334, 1348, 1386, 1413, 1417, 1444, 1450, 1471, 1495, 1501, 1504, 1555, 1616, 1663, 1703, 1820, 3038, 3050, 3103, 3114, 3126, 3136, 3141, 3149, 3167, 3168, 3171, 3184, 3184, 3191, 3231, 3769
Zero-point energy: 700.6 kJ/mol
Entropy at 298.15 K (vibrations below 60 cm^-1 counted as 60): 536.5 J/(mol K)
Rotational constants (GHz): 0.964, 0.230, 0.211